# Computed conformers (gas phase, atoms numbered as in the SMILES, hydrogens last, ±0.1 kcal/mol)

## CC(=O)Nc1ccc(CC#CNB(O)O)cn1

conformer: shape, ΔE (kcal/mol)
1: C1-C2-N4-C5 -178°; C2-N4-C5-C6 1°; C7-C8-C9-C10 45°; C11-N12-B13-O14 -1°; N12-B13-O14-H27 0°, 0.00
2: C1-C2-N4-C5 179°; C2-N4-C5-C6 2°; C7-C8-C9-C10 -29°; C11-N12-B13-O14 0°; N12-B13-O14-H27 0°, 0.23
3: C1-C2-N4-C5 178°; C2-N4-C5-C6 -1°; C7-C8-C9-C10 -106°; C11-N12-B13-O14 179°; N12-B13-O14-H27 180°, 0.54
4: C1-C2-N4-C5 2°; C2-N4-C5-C6 -177°; C7-C8-C9-C10 29°; C11-N12-B13-O14 0°; N12-B13-O14-H27 -1°, 3.95
5: C1-C2-N4-C5 0°; C2-N4-C5-C6 176°; C7-C8-C9-C10 32°; C11-N12-B13-O14 -179°; N12-B13-O14-H27 180°, 8.28

## CC(=O)Nc1ccc(C[C@@H]2C[C@@H]3NC[C@@H](C(=O)O)[C@@H]3CO2)o1

1: C1-C2-N4-C5 178°; C2-N4-C5-C6 1°; C7-C8-C9-C10 88°; C8-C9-C10-C11 60°; C14-C15-C16-O17 18°, 0.00
2: C1-C2-N4-C5 177°; C2-N4-C5-C6 1°; C7-C8-C9-C10 114°; C8-C9-C10-C11 -66°; C14-C15-C16-O17 97°, 1.02
3: C1-C2-N4-C5 -179°; C2-N4-C5-C6 1°; C7-C8-C9-C10 -93°; C8-C9-C10-C11 65°; C14-C15-C16-O17 -129°, 1.16
4: C1-C2-N4-C5 -177°; C2-N4-C5-C6 -4°; C7-C8-C9-C10 110°; C8-C9-C10-C11 -66°; C14-C15-C16-O17 28°, 1.30
5: C1-C2-N4-C5 178°; C2-N4-C5-C6 -2°; C7-C8-C9-C10 77°; C8-C9-C10-C11 55°; C14-C15-C16-O17 15°, 1.36

## CC(=O)Nc1ccc(C[C@@H]2C[C@@H]3NC[C@H](C(=O)O)[C@@H]3CO2)o1

1: C1-C2-N4-C5 168°; C2-N4-C5-C6 37°; C7-C8-C9-C10 -96°; C8-C9-C10-C11 59°; C14-C15-C16-O17 170°; hydrogen bond O18-H···O3 1.81 Å, 0.00
2: C1-C2-N4-C5 178°; C2-N4-C5-C6 -1°; C7-C8-C9-C10 -103°; C8-C9-C10-C11 58°; C14-C15-C16-O17 -1°, 3.46
3: C1-C2-N4-C5 179°; C2-N4-C5-C6 -6°; C7-C8-C9-C10 94°; C8-C9-C10-C11 57°; C14-C15-C16-O17 141°; hydrogen bond O18-H···N13 2.02 Å, 3.65
4: C1-C2-N4-C5 179°; C2-N4-C5-C6 -1°; C7-C8-C9-C10 110°; C8-C9-C10-C11 -59°; C14-C15-C16-O17 -18°, 4.16
5: C1-C2-N4-C5 -178°; C2-N4-C5-C6 1°; C7-C8-C9-C10 92°; C8-C9-C10-C11 177°; C14-C15-C16-O17 -22°; C9 on C10 axial; N13 on C12 axial; C15 on C19 equatorial, 4.89